Electron affinities of radicals, calculated (isolated molecules, 298.15 K, machine-learned potential, ±0.02 eV):

radical: anion | electron affinity (eV)
COC1CCCC2C[N]CC21C(C)(C)C: COC1CCCC2C[N-]CC21C(C)(C)C | 0.776
CN(C)COC(=O)[C](O)O: CN(C)COC(=O)[C-](O)O | 1.014
C#CCC(C)OC([CH2])=O: C#CCC(C)OC([CH2-])=O | 1.926
[CH2]C(=O)c1ccc2c(OC)c[nH]c2c1: [CH2-]C(=O)c1ccc2c(OC)c[nH]c2c1 | 1.982
O=C(O)[C](NC1CO1)B(O)O: O=C(O)[C-](NC1CO1)B(O)O | 2.156
[CH2]C(=O)NCC=Cc1cccc(C(N)=O)c1: [CH2-]C(=O)NCC=Cc1cccc(C(N)=O)c1 | 2.345
COC1=C[N]c2cc(C(C)=O)ccc21: COc1c[n-]c2cc(C(C)=O)ccc12 | 2.483
CN(C)COC(=O)C([O])O: CN(C)COC(=O)C([O-])O | 2.791
[C]#CCC(C)OC(C)=O: [C-]#CCC(C)OC(C)=O | 3.114
CC(=O)[N]CC=Cc1cccc(C(N)=O)c1: CC(=O)[N-]CC=Cc1cccc(C(N)=O)c1 | 3.504
CC(=O)NCC=Cc1cccc(C([NH])=O)c1: CC(=O)NCC=Cc1cccc(C([NH-])=O)c1 | 3.514
[O]B(O)C(NC1CO1)C(=O)O: O=C(O)C(NC1CO1)B([O-])O | 4.112
[O]C(=O)C(NC1CO1)B(O)O: O=C([O-])C(NC1CO1)B(O)O | 4.266